## Computed deprotonation enthalpies (isolated molecules, 298.15 K, ±2 kJ/mol)

### CN(C)C=NN

ion formed,atom,deprotonation enthalpy (kJ/mol)
CN(C)C=N[NH-],N,1589.3

### C=C(C)C(C=O)C=CCF

ion formed,atom,deprotonation enthalpy (kJ/mol)
C=C(C)[C-](C=O)C=CCF,C,1404.7

### c1ccc(-c2cc3ccccc3[nH]2)cc1

ion formed,atom,deprotonation enthalpy (kJ/mol)
c1ccc(-c2cc3ccccc3[n-]2)cc1,N,1435.1

### CC(=O)OCNC(=O)CC1CC1

ion formed,atom,deprotonation enthalpy (kJ/mol)
CC(=O)OC[N-]C(=O)CC1CC1,N,1477.3
[CH2-]C(=O)OCNC(=O)CC1CC1,C,1509.6
CC(=O)OCNC(=O)[CH-]C1CC1,C,1541.7